# Bond dissociation enthalpies (calculated, gas phase, 298.15 K, some bonds left out, ±0.5 kcal/mol)

## CC(=O)NCC(CO)c1cccs1

bond	radicals formed	bond dissociation enthalpy (kcal/mol)
C-C	[CH2]NC(C)=O + OC[CH]c1cccs1	74.8
C-C	CC(=O)NC[CH]c1cccs1 + [CH2]O	78.5
C-H	CC(=O)NC[C](CO)c1cccs1 + [H]	86.7
C-C	[CH3] + O=[C]NCC(CO)c1cccs1	90.7
C-H	CC(=O)NCC([CH]O)c1cccs1 + [H]	95.2
C-H	CC(=O)N[CH]C(CO)c1cccs1 + [H]	96.9
C-H	[CH2]C(=O)NCC(CO)c1cccs1 + [H]	98.6
C-O	[CH2]C(CNC(C)=O)c1cccs1 + [OH]	99.0
C-N	CC([NH])=O + [CH2]C(CO)c1cccs1	100.7
C-N	C[C]=O + [NH]CC(CO)c1cccs1	101.5
O-H	CC(=O)NCC(C[O])c1cccs1 + [H]	109.2
N-H	CC(=O)[N]CC(CO)c1cccs1 + [H]	109.7
C-C	CC(=O)NC[CH]CO + [c]1cccs1	110.2
C-H	CC(=O)NCC(CO)c1[c]ccs1 + [H]	115.5
C-H	CC(=O)NCC(CO)c1c[c]cs1 + [H]	115.5
C-H	CC(=O)NCC(CO)c1cc[c]s1 + [H]	117.7

## C=CC[SiH2]CO

bond	radicals formed	bond dissociation enthalpy (kcal/mol)
C-Si	[CH2]C=C + OC[SiH2]	75.0
C-Si	C=CC[SiH2] + [CH2]O	80.8
C-H	C=C[CH][SiH2]CO + [H]	86.0
C-O	[CH2][SiH2]CC=C + [OH]	87.0
C-H	C=CC[SiH2][CH]O + [H]	88.3
Si-H	C=CC[SiH]CO + [H]	92.4
O-H	C=CC[SiH2]C[O] + [H]	96.2
C-C	[CH]=C + [CH2][SiH2]CO	99.3
C-H	C=[C]C[SiH2]CO + [H]	107.3
C-H	[CH]=CC[SiH2]CO + [H]	111.4

## C=CC(O)CC(=O)O

bond	radicals formed	bond dissociation enthalpy (kcal/mol)
C-C	C=C[CH]O + [CH2]C(=O)O	68.9
C-O	C=C[CH]CC(=O)O + [OH]	82.5
C-H	C=C[C](O)CC(=O)O + [H]	82.6
C-C	[CH2]C(O)C=C + O=[C]O	95.1
C-C	[CH]=C + O=C(O)C[CH]O	96.2
C-H	C=CC(O)[CH]C(=O)O + [H]	96.6
O-H	C=CC([O])CC(=O)O + [H]	108.5
C-O	C=CC(O)C[C]=O + [OH]	109.9
C-H	C=[C]C(O)CC(=O)O + [H]	109.9
O-H	C=CC(O)CC([O])=O + [H]	111.0
C-H	[CH]=CC(O)CC(=O)O + [H]	111.1

## CC(C)C1CCN(Br)CC1

bond	radicals formed	bond dissociation enthalpy (kcal/mol)
Br-N	CC(C)C1CC[N]CC1 + [Br]	49.2
C-C	C[CH]C + BrN1CC[CH]CC1	86.4
C-C	[CH3] + C[CH]C1CCN(Br)CC1	87.5
C-H	C[C](C)C1CCN(Br)CC1 + [H]	96.8
C-H	CC(C)[C]1CCN(Br)CC1 + [H]	97.5
C-H	CC(C)C1[CH]CN(Br)CC1 + [H]	99.7
C-H	[CH2]C(C)C1CCN(Br)CC1 + [H]	101.6

## CC1C=COC1

bond	radicals formed	bond dissociation enthalpy (kcal/mol)
C-C	[CH3] + [CH]1C=COC1	71.9
C-H	C[C]1C=COC1 + [H]	80.8
C-H	CC1[CH]OC=C1 + [H]	93.8
C-H	[CH2]C1C=COC1 + [H]	101.5
C-H	CC1C=[C]OC1 + [H]	115.9
C-H	CC1[C]=COC1 + [H]	118.3

## Nc1ccc(-c2cc(S)no2)cc1

bond	radicals formed	bond dissociation enthalpy (kcal/mol)
S-H	Nc1ccc(-c2cc([S])no2)cc1 + [H]	84.0
N-H	[NH]c1ccc(-c2cc(S)no2)cc1 + [H]	90.6
C-S	Nc1ccc(-c2c[c]no2)cc1 + [SH]	92.0
C-N	[NH2] + Sc1cc(-c2cc[c]cc2)on1	105.5
C-H	Nc1c[c]c(-c2cc(S)no2)cc1 + [H]	112.8
C-H	Nc1[c]cc(-c2cc(S)no2)cc1 + [H]	113.6
C-H	Nc1ccc(-c2[c]c(S)no2)cc1 + [H]	121.4
C-C	Nc1cc[c]cc1 + Sc1c[c]on1	128.4